Bonds broken and formed (calculated, isolated molecules, 298.15 K, bond dissociation enthalpies in kcal/mol, ±0.5 kcal/mol)

NCCCC[N+](=O)[O-] + BrBr -> NCBr + O=[N+]([O-])CCCBr
Broken: C-C in NCCCC[N+](=O)[O-] 83.3, Br-Br in BrBr 46.0
Formed: C-Br in NCBr 68.1, C-Br in O=[N+]([O-])CCCBr 70.9
ΔH = 129.3 - 139.0 = -9.7 kcal/mol

C#CCCN=C(C)OC + Br -> C#CBr + CCN=C(C)OC
Broken: C-C in C#CCCN=C(C)OC 126.4, Br-H in Br 87.2
Formed: C-Br in C#CBr 95.3, C-H in CCN=C(C)OC 102.2
ΔH = 213.6 - 197.5 = 16.1 kcal/mol